## Enthalpies of isomers, calculated (gas phase, 298.15 K, machine-learned potential, ±1.4 kJ/mol)

### C7H9ClO

isomer,relative enthalpy (kJ/mol)
C#CCC[C@@H](Cl)[C@@H]1CO1,149
CC#CCC[C@@H](Cl)C=O,48
C=CC/C=C/C(=O)CCl,0

### C13H16F3N

isomer,relative enthalpy (kJ/mol)
NC[C@@H]1CC[C@H](c2ccc(C(F)(F)F)cc2)C1,0
NC[C@@H]1CC[C@@H](c2ccc(C(F)(F)F)cc2)C1,0

### C5H13N2OP

isomer,relative enthalpy (kJ/mol)
CP(C)CN(C=O)CN,110
CP(C)CNC(=O)CN,77
CNC(=O)[C@@H](N)P(C)C,71
CP(C)CC(=O)NCN,64
CCNC(=O)NP(C)C,0

### C11H18F3NO2

isomer,relative enthalpy (kJ/mol)
CC(=O)N[C@@]1(C(F)(F)F)CCCCC[C@@H](O)C1,4
CC(=O)N[C@@]1(C(F)(F)F)CCCCC[C@H](O)C1,0